**Computed bonds broken and formed (isolated molecules, 298.15 K, bond dissociation enthalpies in kJ/mol, ±1.8 kJ/mol)**

O=CC=NO + F -> ON=CF + C=O; broken C-C in O=CC=NO 376.6, F-H in F 570.3; formed C-F in ON=CF 499.8, C-H in C=O 368.5; ΔH 946.9 - 868.3 = 78.6 kJ/mol

Oc1cc(Br)n[nH]1 + S -> Sc1cc(Br)n[nH]1 + O; broken C-O in Oc1cc(Br)n[nH]1 485.2, S-H in S 380.5; formed C-S in Sc1cc(Br)n[nH]1 393.7, O-H in O 496.4; ΔH 865.7 - 890.1 = -24.4 kJ/mol